Relaxed molecules: computed positions (Å); atoms in the order of the SMILES, hydrogens last

C=CC/C=C/C(=O)OCC(=O)OC

atom x y z
C1 -2.307 -2.803 1.702
C2 -2.909 -1.936 2.515
C3 -2.723 -0.444 2.483
C4 -1.995 0.042 1.276
C5 -0.811 0.655 1.304
C6 -0.170 1.091 0.051
O7 -0.624 0.983 -1.060
O8 1.032 1.661 0.303
C9 1.743 2.038 -0.859
C10 2.288 0.824 -1.582
O11 2.256 -0.302 -1.172
O12 2.839 1.202 -2.742
C13 3.404 0.129 -3.505
H14 -2.487 -3.864 1.794
H15 -1.618 -2.481 0.934
H16 -3.585 -2.307 3.278
H17 -2.203 -0.122 3.389
H18 -3.710 0.027 2.513
H19 -2.458 -0.123 0.309
H20 -0.278 0.840 2.226
H21 1.117 2.607 -1.542
H22 2.574 2.654 -0.525
H23 3.816 0.590 -4.393
H24 4.180 -0.372 -2.932
H25 2.632 -0.590 -3.764

CS[C@H]1CO[C@H](P(=O)(O)O)C1

atom x y z
C1 1.454 -2.152 2.151
S2 0.332 -2.669 0.841
C3 0.166 -1.100 -0.022
C4 -0.601 -1.285 -1.322
O5 -1.106 0.013 -1.658
C6 -1.114 0.846 -0.479
P7 0.064 2.176 -0.846
O8 1.463 1.825 -0.603
O9 -0.342 2.595 -2.314
O10 -0.442 3.428 -0.014
C11 -0.682 -0.043 0.683
H12 2.363 -1.728 1.730
H13 0.980 -1.431 2.814
H14 1.706 -3.043 2.722
H15 1.156 -0.695 -0.233
H16 -1.438 -1.975 -1.185
H17 0.023 -1.629 -2.142
H18 -2.113 1.263 -0.349
H19 -0.478 1.806 -2.853
H20 0.284 3.806 0.491
H21 -1.550 -0.514 1.145
H22 -0.127 0.503 1.444

C[Si](C)(C)/C=C/C=C/C=C/CF

atom x y z
C1 2.638 0.298 -3.581
Si2 1.258 0.989 -2.532
C3 1.722 2.686 -1.902
C4 -0.313 1.114 -3.536
C5 0.981 -0.158 -1.086
C6 0.059 0.056 -0.126
C7 -0.170 -0.825 0.999
C8 -1.091 -0.594 1.956
C9 -1.313 -1.482 3.076
C10 -2.216 -1.262 4.042
C11 -2.399 -2.177 5.199
F12 -3.707 -2.659 5.225
H13 2.836 0.938 -4.441
H14 3.563 0.217 -3.007
H15 2.390 -0.697 -3.955
H16 1.870 3.384 -2.727
H17 2.644 2.649 -1.321
H18 0.941 3.092 -1.258
H19 -1.137 1.491 -2.928
H20 -0.184 1.790 -4.383
H21 -0.607 0.138 -3.925
H22 1.583 -1.059 -0.987
H23 -0.573 0.940 -0.169
H24 0.445 -1.717 1.060
H25 -1.706 0.298 1.897
H26 -0.698 -2.375 3.123
H27 -2.848 -0.381 4.009
H28 -1.729 -3.033 5.131
H29 -2.236 -1.664 6.147